Calculated effects of one substituent (isolated molecules, 298.15 K, ±0.5 kcal/mol)

Bond dissociation enthalpy:

| substituent | molecule | product | bond dissociation enthalpy (kcal/mol) |
| --- | --- | --- | --- |
| silyl | N#CC1=CC1[SiH3] | N#CC1=C[C]1[SiH3] + [H] | 86.8 |
| 2-thienyl | N#CC1=CC1c1cccs1 | N#CC1=C[C]1c1cccs1 + [H] | 88.0 |
| dimethylphosphino | CP(C)C1C=C1C#N | CP(C)[C]1C=C1C#N + [H] | 88.0 |
| cyclopropyl | N#CC1=CC1C1CC1 | N#CC1=C[C]1C1CC1 + [H] | 88.4 |
| vinyl | C=CC1C=C1C#N | C=C[C]1C=C1C#N + [H] | 88.5 |
| phenyl | N#CC1=CC1c1ccccc1 | N#CC1=C[C]1c1ccccc1 + [H] | 89.0 |
| H | N#CC1=CC1 | N#CC1=C[CH]1 + [H] | 95.1 |

| substituent | molecule | product | bond dissociation enthalpy (kcal/mol) |
| --- | --- | --- | --- |
| isopropyl | CCCNC(=O)NCC(C)C | [CH2]CC + CC(C)CNC([NH])=O | 90.2 |
| amino | CCCNC(=O)NCN | [CH2]CC + [NH]C(=O)NCN | 90.6 |
| acetyl | CCCNC(=O)NCC(C)=O | [CH2]CC + CC(=O)CNC([NH])=O | 90.7 |
| phenyl | CCCNC(=O)NCc1ccccc1 | [CH2]CC + [NH]C(=O)NCc1ccccc1 | 90.9 |
| ethynyl | C#CCNC(=O)NCCC | C#CCNC([NH])=O + [CH2]CC | 91.1 |
| carboxy | CCCNC(=O)NCC(=O)O | [CH2]CC + [NH]C(=O)NCC(=O)O | 91.4 |
| formyl | CCCNC(=O)NCC=O | [CH2]CC + [NH]C(=O)NCC=O | 91.7 |
| mercapto | CCCNC(=O)NCS | [CH2]CC + [NH]C(=O)NCS | 91.9 |
| hydroxy | CCCNC(=O)NCO | [CH2]CC + [NH]C(=O)NCO | 92.0 |
| trifluoromethyl | CCCNC(=O)NCC(F)(F)F | [CH2]CC + [NH]C(=O)NCC(F)(F)F | 92.1 |
| fluoro | CCCNC(=O)NCF | [CH2]CC + [NH]C(=O)NCF | 92.7 |
| chloro | CCCNC(=O)NCCl | [CH2]CC + [NH]C(=O)NCCl | 92.8 |

Deprotonation enthalpy:

| substituent | molecule | product | deprotonation enthalpy (kcal/mol) |
| --- | --- | --- | --- |
| trifluoromethoxy | O=C(O)CNC(=O)NOC(F)(F)F | O=C(O)CNC(=O)[N-]OC(F)(F)F | 322.9 |
| difluoromethyl | O=C(O)CNC(=O)NC(F)F | O=C(O)CNC(=O)[N-]C(F)F | 325.9 |
| 2-oxopropyl | CC(=O)CNC(=O)NCC(=O)O | CC(=O)C[N-]C(=O)NCC(=O)O | 333.8 |
| methoxymethyl | COCNC(=O)NCC(=O)O | COC[N-]C(=O)NCC(=O)O | 338.6 |
| ethyl | CCNC(=O)NCC(=O)O | CC[N-]C(=O)NCC(=O)O | 339.8 |
| methyl | CNC(=O)NCC(=O)O | C[N-]C(=O)NCC(=O)O | 340.1 |
| 2-hydroxyethyl | O=C(O)CNC(=O)NCCO | O=C(O)CNC(=O)[N-]CCO | 341.2 |
| H | NC(=O)NCC(=O)O | [NH-]C(=O)NCC(=O)O | 341.9 |